## Calculated reaction enthalpies from bond strengths (isolated molecules, 298.15 K, bond dissociation enthalpies in kcal/mol, from a machine-learned potential, ±0.5 kcal/mol)

CSN1CCOC([N+](=O)[O-])C1 + Cl → O=[N+]([O-])C1CN(SCCl)CCO1 + [H][H]: ΔH 19.3 kcal/mol
  broken: C-H in CSN1CCOC([N+](=O)[O-])C1 94.4, Cl-H in Cl 103.0
  formed: C-Cl in O=[N+]([O-])C1CN(SCCl)CCO1 74.0, H-H in [H][H] 104.1